Geometry (computed, isolated molecules, Å, at the energy minimum)

32
C11H18N2O
H 2.923 0.286 0.546
C 2.454 -0.537 1.100
H -2.484 1.804 -1.811
C 0.985 2.073 0.790
O -1.971 0.361 -3.114
C 0.538 0.853 1.644
C -0.477 -1.661 -1.147
N -1.932 -1.538 -1.034
H 2.039 2.339 0.852
H -3.444 -0.189 -0.589
H 1.361 0.939 -1.075
C 0.183 -1.197 0.139
H 2.089 0.404 2.875
H 2.085 -1.300 -0.884
H -0.244 -2.711 -1.330
C -2.245 0.739 -2.002
H -0.255 -1.766 0.963
N 1.556 -0.053 2.146
C -1.681 0.410 0.442
H -0.111 1.904 -1.164
C 1.693 -1.448 0.125
H 3.259 -1.090 1.580
C -0.168 0.262 0.393
H -1.960 1.462 0.553
H -0.072 -1.081 -1.987
C 0.532 1.337 -0.491
C -2.365 -0.176 -0.795
H -2.355 -1.865 -1.893
H -2.058 -0.121 1.319
H -0.132 1.096 2.469
H 0.392 2.961 1.003
H 1.867 -2.495 0.376
SMILES: O=C[C@@H]1C[C@@]23CC[C@@H]2NCC[C@@H]3CN1

32
C11H18N2O
H -0.336 1.149 2.951
C 0.044 1.951 0.495
H -1.020 -0.447 2.710
H 0.464 0.928 -3.941
C -0.456 -0.475 -0.109
N -0.210 2.302 -0.890
H 0.038 -2.801 -1.380
H 1.369 1.037 -1.555
H 1.352 -0.625 3.366
H 1.120 1.823 0.686
H -0.305 2.763 1.134
C -0.513 0.016 -1.557
H -1.770 0.905 0.849
C 0.290 1.728 -3.199
H 0.173 3.205 -1.137
H 0.580 -2.279 1.945
O 0.132 2.873 -3.546
H 1.843 0.338 1.992
C 0.307 1.280 -1.763
H -0.171 -0.771 -2.235
H 1.683 -1.142 -0.453
C 0.796 -1.388 0.135
H -2.163 -1.829 -0.684
C -1.322 -1.758 0.004
C 1.085 -0.365 2.342
H -1.680 -1.935 1.017
H 0.107 -3.512 0.237
H -1.551 0.249 -1.810
C -0.303 0.270 2.303
C -0.701 0.670 0.880
C -0.056 -2.589 -0.318
N 1.174 -1.572 1.532
SMILES: O=C[C@@H]1C[C@@]23CC[C@@H]2NCC[C@H]3CN1

32
C11H18N2O
C -1.249 -1.957 -0.292
H 1.594 2.869 1.497
H -1.941 1.436 0.244
C -0.794 0.224 -1.622
H 1.558 -0.377 3.037
C 1.779 0.655 1.329
C -0.092 0.279 -0.276
H -1.855 -2.413 -2.328
H -0.084 -1.973 2.355
H -1.831 -0.001 -1.365
C 1.385 0.660 -0.166
H -1.246 -2.963 0.134
H -1.699 2.221 -2.157
H -0.200 -2.874 -1.961
H -0.477 2.403 0.501
C -0.944 -2.090 -1.822
H 2.016 -0.058 -0.693
H 0.759 -1.597 0.034
N 1.403 -0.553 2.052
H 0.565 -0.916 -2.602
C -0.919 1.606 -0.090
C -0.854 1.759 -1.654
O 0.811 1.959 3.111
C 0.013 -1.005 1.862
C 1.338 1.930 2.026
H 2.876 0.725 1.358
H -0.725 -0.321 2.297
H 0.070 2.243 -1.961
H 1.607 1.651 -0.569
C -0.168 -1.110 0.365
N -0.442 -0.857 -2.511
H -2.250 -1.554 -0.130
SMILES: O=C[C@@H]1C[C@@]23CC[C@H]2NCC[C@@H]3CN1